**Calculated proton affinities (gas phase, 298.15 K, ±0.02 eV)**

O=CCC=NC[N+](=O)[O-]

ion formed	atom	proton affinity (eV)
O=CCC=[NH+]C[N+](=O)[O-]	N	9.123

O=CCN=CCBr

ion formed	atom	proton affinity (eV)
O=CC[NH+]=CCBr	N	9.333

O=CCN=CCC1CC1

ion formed	atom	proton affinity (eV)
O=CC[NH+]=CCC1CC1	N	9.833

O=CCN=CCF

ion formed	atom	proton affinity (eV)
O=CC[NH+]=CCF	N	9.397

O=CCN=CCS

ion formed	atom	proton affinity (eV)
O=CC[NH+]=CCS	N	9.473
O=CCN=CC[SH2+]	S	8.392

O=CCN=CC[N+](=O)[O-]

ion formed	atom	proton affinity (eV)
O=CC[NH+]=CC[N+](=O)[O-]	N	9.176

O=[N+]([O-])CC=NCC(F)(F)F

ion formed	atom	proton affinity (eV)
O=[N+]([O-])CC=[NH+]CC(F)(F)F	N	8.828

O=[N+]([O-])CC=NCC1CC1

ion formed	atom	proton affinity (eV)
O=[N+]([O-])CC=[NH+]CC1CC1	N	9.427

O=[N+]([O-])CC=NCF

ion formed	atom	proton affinity (eV)
O=[N+]([O-])CC=[NH+]CF	N	8.823

O=[N+]([O-])CC=NCc1ccccc1

ion formed	atom	proton affinity (eV)
O=[N+]([O-])CC=[NH+]Cc1ccccc1	N	9.508

O=[N+]([O-])CN=CCC(F)(F)F

ion formed	atom	proton affinity (eV)
O=[N+]([O-])C[NH+]=CCC(F)(F)F	N	8.641

O=[N+]([O-])CN=CCS

ion formed	atom	proton affinity (eV)
O=[N+]([O-])C[NH+]=CCS	N	8.987